## Reaction enthalpies from bond strengths, computed (gas phase, 298.15 K, bond dissociation enthalpies in kcal/mol, from a machine-learned potential, ±0.5 kcal/mol)

NC(=O)C1CCN(O)CC1 + N → NC(=O)C1CCN(N)CC1 + O; broken N-O in NC(=O)C1CCN(O)CC1 63.8, N-H in N 107.2; formed N-N in NC(=O)C1CCN(N)CC1 64.5, O-H in O 118.6; ΔH 171.0 - 183.1 = -12.1 kcal/mol

C=CCOC(=O)CP(=O)(O)O + OO → C=CCOC(=O)CO + O=P(O)(O)O; broken C-P in C=CCOC(=O)CP(=O)(O)O 89.7, O-O in OO 50.1; formed C-O in C=CCOC(=O)CO 91.0, P-O in O=P(O)(O)O 123.3; ΔH 139.8 - 214.3 = -74.5 kcal/mol